Isomers of C9H18N2O (calculated, gas phase, 298.15 K, ±0.2 kcal/mol):

isomer: enthalpy above the lowest of these (kcal/mol)
- CO/C(CN(C)C)=N/CC1CC1: 0.0
- CO/C(CN(C)C)=N\CC1CC1: 3.7